Calculated deprotonation enthalpies (gas phase, 298.15 K, ±0.4 kcal/mol)

NC(=O)C1CCCO1

| ion formed | atom | deprotonation enthalpy (kcal/mol) |
| --- | --- | --- |
| [NH-]C(=O)C1CCCO1 | N | 360.8 |
| NC(=O)[C-]1CCCO1 | C | 380.0 |

O=C(O)CC1CCCO1

| ion formed | atom | deprotonation enthalpy (kcal/mol) |
| --- | --- | --- |
| O=C([O-])CC1CCCO1 | O | 342.5 |
| O=C(O)[CH-]C1CCCO1 | C | 362.7 |

O=CC1CCCO1

| ion formed | atom | deprotonation enthalpy (kcal/mol) |
| --- | --- | --- |
| O=C[C-]1CCCO1 | C | 366.9 |

OC1CCCO1

| ion formed | atom | deprotonation enthalpy (kcal/mol) |
| --- | --- | --- |
| [O-]C1CCCO1 | O | 367.7 |

SC1CCCO1

| ion formed | atom | deprotonation enthalpy (kcal/mol) |
| --- | --- | --- |
| [S-]C1CCCO1 | S | 350.0 |